Heats of reaction, calculated (isolated molecules, 298.15 K, machine-learned potential, ±4 kJ/mol):

reaction	type	reaction enthalpy (kJ/mol)
CC(=O)Oc1c[nH]c2cc(S)ccc12 + ClCl ⇌ CC(=O)Oc1c(Cl)[nH]c2cc(S)ccc12 + Cl	chlorination of the aromatic ring	-107
CC(=O)Oc1c[nH]c2cc(S)ccc12 + ClCl ⇌ CC(=O)Oc1c[nH]c2cc(S)cc(Cl)c12 + Cl	chlorination of the aromatic ring	-117
CC(=O)Oc1c[nH]c2cc(S)ccc12 + C ⇌ CC + O=COc1c[nH]c2cc(S)ccc12	exchange of groups with methane	42
CC(=O)Oc1c[nH]c2cc(S)ccc12 + ClCl ⇌ O=C(CCl)Oc1c[nH]c2cc(S)ccc12 + Cl	chlorination of a saturated carbon	-95